# Bond lengths and angles (calculated, isolated molecules, atoms numbered as in the SMILES, hydrogens last)

## CC(C)(C)[C@H]1CC[C@H]1CCCc1nnsn1

bond: length (Å)
C1-C2: 1.531
C2-C3: 1.528
C2-C4: 1.529
C2-C5: 1.531
C5-C6: 1.544
C6-C7: 1.544
C7-C8: 1.552
C8-C9: 1.520
C9-C10: 1.524
C10-C11: 1.532
C11-C12: 1.491
C12:N13: 1.373
N13:N14: 1.295
N14:S15: 1.653
S15:N16: 1.616
C8-C5: 1.561
N16:C12: 1.321

angle: value (degrees)
C1-C2-C3: 109.0
C1-C2-C4: 107.9
C1-C2-C5: 107.3
C3-C2-C4: 109.7
C3-C2-C5: 108.7
C4-C2-C5: 114.2
C2-C5-C6: 122.1
C2-C5-C8: 125.5
C6-C5-C8: 88.6
C5-C6-C7: 87.8
C6-C7-C8: 88.9
C7-C8-C9: 112.2
C7-C8-C5: 86.9
C9-C8-C5: 118.1

## CC(C)(C)[C@H]1CC[C@H]1OC(F)F

bond: length (Å)
C1-C2: 1.529
C2-C3: 1.530
C2-C4: 1.530
C2-C5: 1.536
C5-C6: 1.556
C6-C7: 1.545
C7-C8: 1.530
C8-O9: 1.434
O9-C10: 1.345
C10-F11: 1.358
C10-F12: 1.358
C8-C5: 1.548

angle: value (degrees)
C1-C2-C3: 108.7
C1-C2-C4: 109.5
C1-C2-C5: 113.6
C3-C2-C4: 108.2
C3-C2-C5: 107.4
C4-C2-C5: 109.4
C2-C5-C6: 116.1
C2-C5-C8: 120.2
C6-C5-C8: 86.7
C5-C6-C7: 89.7
C6-C7-C8: 87.7
C7-C8-O9: 117.9
C7-C8-C5: 90.5
O9-C8-C5: 117.0

## CC(C)(C)[C@H]1CC[C@@H]1OC(F)F

bond: length (Å)
C1-C2: 1.528
C2-C3: 1.527
C2-C4: 1.527
C2-C5: 1.526
C5-C6: 1.551
C6-C7: 1.546
C7-C8: 1.532
C8-O9: 1.432
O9-C10: 1.344
C10-F11: 1.358
C10-F12: 1.360
C8-C5: 1.530

angle: value (degrees)
C1-C2-C3: 109.7
C1-C2-C4: 109.0
C1-C2-C5: 108.7
C3-C2-C4: 109.1
C3-C2-C5: 108.1
C4-C2-C5: 112.2
C2-C5-C6: 122.0
C2-C5-C8: 121.7
C6-C5-C8: 87.2
C5-C6-C7: 88.0
C6-C7-C8: 87.3
C7-C8-O9: 118.1
C7-C8-C5: 89.3
O9-C8-C5: 114.1